Geometry (calculated, isolated molecules, Å, at the energy minimum)

**CC(C)[C@@H]1S[C@@H](C)C[C@@H]2OC[C@@H](CN)[C@@H]21, C12H23NOS**

Rotational constants (GHz): 0.582, 0.519, 0.340

38
CC(C)[C@@H]1S[C@@H](C)C[C@@H]2OC[C@@H](CN)[C@@H]21 C12H23NOS
O -1.88 0.75 -1.84
H 1.20 0.12 2.01
H -2.23 2.52 -0.92
H 1.54 0.49 -4.42
C 2.48 -1.58 1.79
H -1.96 -1.29 -1.57
H -0.56 1.22 2.41
H 2.41 -0.80 -3.57
H -0.05 -2.66 2.19
H -2.56 3.11 1.44
C -1.23 -0.48 -1.49
H 0.52 -1.74 3.57
H -1.45 -0.92 0.60
C -1.39 1.46 1.74
C -0.77 -0.33 -0.02
C 2.02 0.21 -3.47
C 0.64 -0.89 0.21
H -0.84 -1.15 2.64
N -1.69 2.88 1.90
C -1.01 1.15 0.30
C 1.01 0.29 -2.34
H 0.26 -1.73 -2.43
C 0.12 -1.65 2.57
H -1.80 3.11 2.87
C 1.11 -0.91 1.67
H -3.11 1.14 -0.22
H 0.63 -1.93 -0.13
H 2.86 0.88 -3.31
H -0.14 1.74 0.03
H 2.44 -2.60 1.41
H 2.79 -1.62 2.84
H -2.23 0.80 2.03
S 1.90 -0.00 -0.77
H 3.25 -1.05 1.23
C -2.15 1.47 -0.66
H 0.58 1.29 -2.30
C -0.12 -0.71 -2.50
H -0.56 -0.59 -3.50

**C=C(/C=C\C1CCC1)C1CCC1, C12H18**

Rotational constants (GHz): 2.735, 0.370, 0.356

30
C=C(/C=C\C1CCC1)C1CCC1 C12H18
H 0.54 1.09 3.48
H -1.82 -0.16 3.08
H 0.63 -1.49 1.84
H -1.57 -1.91 2.89
C 0.16 0.09 -2.19
C -0.17 0.25 0.92
C -1.08 -0.96 3.06
C -0.97 -0.43 -1.37
H 1.44 -1.42 -3.30
H -0.49 -0.41 5.18
H 1.05 1.89 1.45
H 0.11 2.06 -0.14
H 1.87 0.95 -4.04
H -0.24 -1.27 -3.85
C 0.80 0.04 3.38
C -1.10 -0.37 -0.04
C 0.37 1.46 0.73
C 0.11 -0.57 2.14
C 0.85 0.60 -4.17
H -1.97 -0.85 0.40
C -0.11 1.27 -3.16
H 1.88 -0.07 3.47
H 0.59 0.64 -5.23
C 0.61 -0.73 -3.42
C -0.11 -0.84 4.26
H 0.36 -1.80 4.48
H -1.14 1.25 -3.52
H 0.12 2.28 -2.81
H 1.02 0.33 -1.56
H -1.75 -0.93 -1.93